Computed forces (±0.009 eV/Å), one bond to hydrogen stretched or pressed. Atoms in the order of the SMILES, hydrogens last

| molecule | bond | relaxed length (Å) | length (Å) | force on H, away from its neighbour (eV/Å) | energy above the relaxed shape (eV) |
| --- | --- | --- | --- | --- | --- |
| CC(C)(C)[C@@H]1CC[C@H](CC(=O)O)C1 | C5–H23 | 1.097 | 1.425 | -4.116 | 0.926 |
| C#CC/C=C/C=N/Cc1ccccc1 | C1–H15 | 1.061 | 0.976 | 4.363 | 0.171 |
| CC(=O)O/C=C/C=C\S | C1–H12 | 1.087 | 1.000 | 3.775 | 0.151 |